Reaction energies (calculated, isolated molecules, 298.15 K, ±0.7 kcal/mol)

{"reaction": "C=C(C(=O)OC)C1CC1 + hydrogen, [H][H] -> C=C(CCC)C(=O)OC", "type": "opening of the three-membered ring with hydrogen", "heat_of_reaction_kcal_per_mol": -36.8, "delta_g_kcal_per_mol": -29.0}
{"reaction": "C=CC1(B(O)OCCO)CCCC(NN)C1 + hydrogen chloride, Cl -> CC(Cl)C1(B(O)OCCO)CCCC(NN)C1", "type": "addition of hydrogen chloride to the C=C bond", "heat_of_reaction_kcal_per_mol": -18.1, "delta_g_kcal_per_mol": -6.6}